Reaction enthalpies from bond strengths (calculated, isolated molecules, 298.15 K, bond dissociation enthalpies in kJ/mol, machine-learned potential, ±2 kJ/mol)

O=[N+]([O-])Cc1cc[nH]c1 + CCl (chloromethane) → C (methane) + O=[N+]([O-])Cc1c[nH]c(Cl)c1; broken H-C in O=[N+]([O-])Cc1cc[nH]c1 503, C-Cl in CCl (chloromethane) 350; formed H-C in C (methane) 438, C-Cl in O=[N+]([O-])Cc1c[nH]c(Cl)c1 425; ΔH 853 - 863 = -10 kJ/mol